Computed electron affinities of radicals (gas phase, 298.15 K, machine-learned potential, ±1.8 kJ/mol)

radical	anion	electron affinity (kJ/mol)
C[N+](C)([O-])CC[S]	C[N+](C)([O-])CC[S-]	236